Enthalpies of homolysis of C=CCc1ccc(Oc2ccccc2)cc1, computed (isolated molecules, 298.15 K, machine-learned potential, ±0.6 kcal/mol):

{"bond": "C-C", "radicals_formed": "vinyl radical ([CH]=C) + [CH2]c1ccc(Oc2ccccc2)cc1", "enthalpy_of_homolysis_kcal_per_mol": 87.9}
{"bond": "C-C", "radicals_formed": "allyl radical ([CH2]C=C) + [c]1ccc(Oc2ccccc2)cc1", "enthalpy_of_homolysis_kcal_per_mol": 88.9}
{"bond": "C-O", "radicals_formed": "C=CCc1cc[c]cc1 + phenoxy radical ([O]c1ccccc1)", "enthalpy_of_homolysis_kcal_per_mol": 80.9}
{"bond": "C-O", "radicals_formed": "C=CCc1ccc([O])cc1 + phenyl radical ([c]1ccccc1)", "enthalpy_of_homolysis_kcal_per_mol": 79.7}
{"bond": "C-H", "radicals_formed": "[CH]=CCc1ccc(Oc2ccccc2)cc1 + hydrogen atom ([H])", "enthalpy_of_homolysis_kcal_per_mol": 111.7}
{"bond": "C-H", "radicals_formed": "C=[C]Cc1ccc(Oc2ccccc2)cc1 + hydrogen atom ([H])", "enthalpy_of_homolysis_kcal_per_mol": 107.7}
{"bond": "C-H", "radicals_formed": "C=C[CH]c1ccc(Oc2ccccc2)cc1 + hydrogen atom ([H])", "enthalpy_of_homolysis_kcal_per_mol": 81.3}
{"bond": "C-H", "radicals_formed": "C=CCc1[c]cc(Oc2ccccc2)cc1 + hydrogen atom ([H])", "enthalpy_of_homolysis_kcal_per_mol": 112.6}
{"bond": "C-H", "radicals_formed": "C=CCc1c[c]c(Oc2ccccc2)cc1 + hydrogen atom ([H])", "enthalpy_of_homolysis_kcal_per_mol": 113.5}
{"bond": "C-H", "radicals_formed": "C=CCc1ccc(Oc2[c]cccc2)cc1 + hydrogen atom ([H])", "enthalpy_of_homolysis_kcal_per_mol": 113.4}
{"bond": "C-H", "radicals_formed": "C=CCc1ccc(Oc2c[c]ccc2)cc1 + hydrogen atom ([H])", "enthalpy_of_homolysis_kcal_per_mol": 112.5}
{"bond": "C-H", "radicals_formed": "C=CCc1ccc(Oc2cc[c]cc2)cc1 + hydrogen atom ([H])", "enthalpy_of_homolysis_kcal_per_mol": 113.5}